Reaction thermochemistry (calculated, isolated molecules, 298.15 K, machine-learned potential, ±0.7 kcal/mol):

| reaction | heat of reaction (kcal/mol) |
| --- | --- |
| C#CC(N)C(=O)NCBr + C (methane) -> C#CC(C)N + O=CNCBr | 8.5 |
| C#CC(N)C(=O)NCBr + C (methane) -> C#CC (propyne) + NCC(=O)NCBr | -0.1 |
| C#CC(N)C(=O)NCBr + ClCl (chlorine) -> C#CC(N)C(=O)NC(Cl)Br + Cl (hydrogen chloride) | -25.1 |
| C#CC(N)C(=O)NCBr + [H][H] (hydrogen) -> C=CC(N)C(=O)NCBr | -43.9 |
| C#CC(N)C(=O)NCC(=O)OC + C (methane) -> C#CC(C)N + COC(=O)CNC=O | 6.5 |
| C#CC(N)C(=O)NCC(=O)OC + ClCl (chlorine) -> C#CC(N)C(=O)NCC(=O)OCCl + Cl (hydrogen chloride) | -27.9 |
| C#CC(N)C(=O)NCC(=O)OC + [H][H] (hydrogen) -> C=CC(N)C(=O)NCC(=O)OC | -43.5 |
| C#CC(N)C(=O)NCC(=O)OC + O (water) -> C#CC(N)C(=O)O + COC(=O)CN | 8.1 |
| C#CC(N)C(=O)NCC(C)(C)C + ClCl (chlorine) -> C#CC(N)(Cl)C(=O)NCC(C)(C)C + Cl (hydrogen chloride) | -31.5 |
| C#CC(N)C(=O)NCC(C)(C)C + O (water) -> C#CC(N)C(=O)O + CC(C)(C)CN | 10.5 |
| C#CC(N)C(=O)NCC(C)(C)C + C (methane) -> C#CCN (aminomethylacetylene) + CC(=O)NCC(C)(C)C | 4.3 |
| C#CC(N)C(=O)NCC(C)(C)C + [H][H] (hydrogen) -> C=CC(N)C(=O)NCC(C)(C)C | -43.6 |
| C#CC(N)C(=O)NCC(C)C + ClCl (chlorine) -> C#CC(N)C(=O)NCC(C)(C)Cl + Cl (hydrogen chloride) | -34.2 |
| C#CC(N)C(=O)NCC(C)C + ClCl (chlorine) -> C#CC(N)C(=O)NCC(C)CCl + Cl (hydrogen chloride) | -29.1 |
| C#CC(N)C(=O)NCC(C)C + O (water) -> C#CC(N)C(=O)O + CC(C)CN | 10.5 |
| C#CC(N)C(=O)NCC(C)C + [H][H] (hydrogen) -> C=CC(N)C(=O)NCC(C)C | -43.2 |
| C#CC(N)C(=O)NCC(F)(F)F + C (methane) -> C#CC (propyne) + NCC(=O)NCC(F)(F)F | -0.1 |
| C#CC(N)C(=O)NCC(F)(F)F + ClCl (chlorine) -> C#CC(N)C(=O)NC(Cl)C(F)(F)F + Cl (hydrogen chloride) | -25.8 |
| C#CC(N)C(=O)NCC(F)(F)F + ClCl (chlorine) -> C#CC(N)(Cl)C(=O)NCC(F)(F)F + Cl (hydrogen chloride) | -30.1 |
| C#CC(N)C(=O)NCC(F)(F)F + O (water) -> C#CC(N)C(=O)O + NCC(F)(F)F | 6.4 |
| C#CC(N)C(=O)NCC(N)=O + O (water) -> C#CC(N)C(=O)NCC(=O)O + N (ammonia) | 3.2 |
| C#CC(N)C(=O)NCC(N)=O + [H][H] (hydrogen) -> C=CC(N)C(=O)NCC(N)=O | -43.8 |
| C#CC(N)C(=O)NCC(N)=O + C (methane) -> C#CC(N)C(=O)NC + CC(N)=O (acetamide) | 5.6 |
| C#CC(N)C(=O)NCC(N)=O + ClCl (chlorine) -> C#CC(N)C(=O)NC(Cl)C(N)=O + Cl (hydrogen chloride) | -27.3 |